# Deprotonation enthalpies, computed (gas phase, 298.15 K, from a machine-learned potential, ±2 kJ/mol)

## O=C(O)OCC(F)(F)F

ion formed,atom,deprotonation enthalpy (kJ/mol)
O=C([O-])OCC(F)(F)F,O,1374

## O=C(O)OCC(F)F

ion formed,atom,deprotonation enthalpy (kJ/mol)
O=C([O-])OCC(F)F,O,1378

## O=C(O)OCC1CCC1

ion formed,atom,deprotonation enthalpy (kJ/mol)
O=C([O-])OCC1CCC1,O,1417

## O=C(O)OCCCl

ion formed,atom,deprotonation enthalpy (kJ/mol)
O=C([O-])OCCCl,O,1389

## O=C(O)OCCc1ccccc1

ion formed,atom,deprotonation enthalpy (kJ/mol)
O=C([O-])OCCc1ccccc1,O,1407

## O=C(O)OCF

ion formed,atom,deprotonation enthalpy (kJ/mol)
O=C([O-])OCF,O,1382

## O=C(O)OCO

ion formed,atom,deprotonation enthalpy (kJ/mol)
O=C([O-])OCO,O,1387

## O=C(O)OCOC(F)(F)F

ion formed,atom,deprotonation enthalpy (kJ/mol)
O=C([O-])OCOC(F)(F)F,O,1363